**Computed heats of reaction (gas phase, 298.15 K, ±1.8 to 5 kJ/mol)**

| reaction | type | reaction enthalpy (kJ/mol) | ΔG (kJ/mol) |
| --- | --- | --- | --- |
| NNc1ccnnc1S(=O)(=O)Nc1ccncc1C(F)F + ClCl ⇌ NNc1cc(Cl)nnc1S(=O)(=O)Nc1ccncc1C(F)F + Cl | chlorination of the aromatic ring | -121 | -118 |
| NNc1ccnnc1S(=O)(=O)Nc1ccncc1C(F)F + O[N+](=O)[O-] ⇌ NNc1ccnnc1S(=O)(=O)Nc1ccnc([N+](=O)[O-])c1C(F)F + O | nitration of the aromatic ring with nitric acid | -94 | -86 |
| NNc1ccnnc1S(=O)(=O)Nc1ccncc1C(F)F + C ⇌ Cc1cnccc1NS(=O)(=O)c1nnccc1NN + FCF | exchange of groups with methane | 19 | 10 |
| NNc1ccnnc1S(=O)(=O)Nc1ccncc1C(F)F + ClCl ⇌ NNc1ccnnc1S(=O)(=O)Nc1ccncc1C(F)(F)Cl + Cl | chlorination of a saturated carbon | -104 | -100 |
| NNc1ccnnc1S(=O)(=O)Nc1ccncc1C(F)F + O[N+](=O)[O-] ⇌ NNc1ccnnc1S(=O)(=O)Nc1cc([N+](=O)[O-])ncc1C(F)F + O | nitration of the aromatic ring with nitric acid | -115 | -109 |
| NNc1ccnnc1S(=O)(=O)Nc1ccncc1C(F)F + ClCl ⇌ NNc1ccnnc1S(=O)(=O)Nc1cc(Cl)ncc1C(F)F + Cl | chlorination of the aromatic ring | -127 | -124 |
| COC(=O)C1CN1 + ClCl ⇌ COC(=O)C1(Cl)CN1 + Cl | chlorination of a saturated carbon | -109 | -106 |
| COC(=O)C1CN1 + ClCl ⇌ COC(=O)C1NC1Cl + Cl | chlorination of a saturated carbon | -120 | -118 |
| COC(=O)C1CN1 + O ⇌ CO + O=C(O)C1CN1 | hydrolysis of the C(=O)-O bond | 22 | 17 |
| COC(=O)C1CN1 + C ⇌ CC1CN1 + COC=O | exchange of groups with methane | 43 | 34 |
| O=[N+]([O-])c1cnc(S(=O)(=O)NC(F)(F)F)c(F)n1 + ClCl ⇌ O=[N+]([O-])c1nc(F)c(S(=O)(=O)NC(F)(F)F)nc1Cl + Cl | chlorination of the aromatic ring | -97 | -95 |
| O=[N+]([O-])c1cnc(S(=O)(=O)NC(F)(F)F)c(F)n1 + 3 [H][H] ⇌ Nc1cnc(S(=O)(=O)NC(F)(F)F)c(F)n1 + 2 O | reduction of the nitro group with hydrogen | -529 | -515 |
| O=[N+]([O-])c1cnc(S(=O)(=O)NC(F)(F)F)c(F)n1 + O[N+](=O)[O-] ⇌ O=[N+]([O-])c1nc(F)c(S(=O)(=O)NC(F)(F)F)nc1[N+](=O)[O-] + O | nitration of the aromatic ring with nitric acid | -65 | -59 |
| NCc1csc(C(N)=O)n1 + ClCl ⇌ NCc1nc(C(N)=O)sc1Cl + Cl | chlorination of the aromatic ring | -100 | -98 |
| NCc1csc(C(N)=O)n1 + O[N+](=O)[O-] ⇌ NCc1nc(C(N)=O)sc1[N+](=O)[O-] + O | nitration of the aromatic ring with nitric acid | -94 | -87 |
| NCc1csc(C(N)=O)n1 + ClCl ⇌ NC(=O)c1nc(C(N)Cl)cs1 + Cl | chlorination of a saturated carbon | -137 | -133 |
| NCc1csc(C(N)=O)n1 + C ⇌ Cc1nc(CN)cs1 + NC=O | exchange of groups with methane | 38 | 26 |
| NCc1csc(C(N)=O)n1 + C ⇌ CN + Cc1csc(C(N)=O)n1 | exchange of groups with methane | 17 | 8 |
| NCc1csc(C(N)=O)n1 + O ⇌ N + NCc1csc(C(=O)O)n1 | hydrolysis of the C(=O)-N bond | 20 | 22 |
| CC(=O)CC(N)(C#N)CB(O)O + C ⇌ CC + N#CC(N)(CC=O)CB(O)O | exchange of groups with methane | 48 | 44 |
| CC(=O)CC(N)(C#N)CB(O)O + O ⇌ CC(=O)CC(N)(CB(O)O)C(N)=O | addition of water to the C≡N bond | -87 | -39 |
| CC(=O)CC(N)(C#N)CB(O)O + C ⇌ CCC(C)=O + N#CC(N)CB(O)O | exchange of groups with methane | 32 | 16 |
| CC(=O)CC(N)(C#N)CB(O)O + ClCl ⇌ N#CC(N)(CB(O)O)CC(=O)CCl + Cl | chlorination of a saturated carbon | -97 | -93 |
| CC(=O)CC(N)(C#N)CB(O)O + CO ⇌ COC(C)(O)CC(N)(C#N)CB(O)O | addition of methanol to the carbonyl group | -38 | 21 |
| CC(=O)CC(N)(C#N)CB(O)O + NO ⇌ CC(CC(N)(C#N)CB(O)O)=NO + O | oxime formation | -34 | -28 |
| CC(=O)CC(N)(C#N)CB(O)O + CN ⇌ CN=C(C)CC(N)(C#N)CB(O)O + O | imine formation with methylamine | -13 | -9 |
| CC(=O)CC(N)(C#N)CB(O)O + O ⇌ CC(O)(O)CC(N)(C#N)CB(O)O | hydration of the carbonyl group | -18 | 33 |
| C=CC=CCO + Cl ⇌ C=CCC(Cl)CO | addition of hydrogen chloride to the C=C bond | -54 | -8 |
| C=CC=CCO + BrBr ⇌ OCC=CC(Br)CBr | addition of bromine to the C=C bond | -105 | -59 |
| C=CC=CCO ⇌ C=CC=CC=O + [H][H] | loss of hydrogen from the alcohol | 56 | 22 |
| C=CC=CCO + Cl ⇌ OCC=CCCCl | addition of hydrogen chloride to the C=C bond | -45 | -1 |
| C=CC=CCO + C=C ⇌ OCC1C=CCCC1 | Diels-Alder reaction with ethylene | -168 | -108 |
| C=CC=CCO + BrBr ⇌ C=CC(Br)C(Br)CO | addition of bromine to the C=C bond | -107 | -58 |
| C=CC=CCO + O ⇌ C=CC(O)CCO | addition of water to the C=C bond | -33 | 16 |
| C=CC=CCO + [H][H] ⇌ CCC=CCO | hydrogenation of the C=C bond | -110 | -75 |
| O=C(CO)Nc1cccc(CO)c1 + ClCl ⇌ O=C(CO)Nc1cccc(C(O)Cl)c1 + Cl | chlorination of a saturated carbon | -138 | -133 |
| O=C(CO)Nc1cccc(CO)c1 ⇌ O=Cc1cccc(NC(=O)CO)c1 + [H][H] | loss of hydrogen from the alcohol | 57 | 21 |
| O=C(CO)Nc1cccc(CO)c1 + ClCl ⇌ O=C(Nc1cccc(CO)c1)C(O)Cl + Cl | chlorination of a saturated carbon | -133 | -129 |
| O=C(CO)Nc1cccc(CO)c1 + C ⇌ CO + Cc1cccc(NC(=O)CO)c1 | exchange of groups with methane | 20 | 9 |
| O=C(CO)Nc1cccc(CO)c1 + O[N+](=O)[O-] ⇌ O=C(CO)Nc1cccc(CO)c1[N+](=O)[O-] + O | nitration of the aromatic ring with nitric acid | -118 | -106 |
| O=C(CO)Nc1cccc(CO)c1 ⇌ O=CC(=O)Nc1cccc(CO)c1 + [H][H] | loss of hydrogen from the alcohol | 86 | 50 |
| O=C(CO)Nc1cccc(CO)c1 + O ⇌ Nc1cccc(CO)c1 + O=C(O)CO | hydrolysis of the C(=O)-N bond | 12 | 5 |
| O=C(CO)Nc1cccc(CO)c1 + ClCl ⇌ O=C(CO)Nc1cccc(CO)c1Cl + Cl | chlorination of the aromatic ring | -124 | -120 |
| CC(=O)c1ccc2c(O)c[nH]c2c1 + NO ⇌ CC(=NO)c1ccc2c(O)c[nH]c2c1 + O | oxime formation | -38 | -31 |
| CC(=O)c1ccc2c(O)c[nH]c2c1 + ClCl ⇌ O=C(CCl)c1ccc2c(O)c[nH]c2c1 + Cl | chlorination of a saturated carbon | -102 | -98 |
| CC(=O)c1ccc2c(O)c[nH]c2c1 + C#N ⇌ CC(O)(C#N)c1ccc2c(O)c[nH]c2c1 | addition of hydrogen cyanide to the carbonyl group | -32 | 16 |
| CC(=O)c1ccc2c(O)c[nH]c2c1 + [H][H] ⇌ CC(O)c1ccc2c(O)c[nH]c2c1 | hydrogenation of the C=O bond | -47 | -10 |
| CC(=O)c1ccc2c(O)c[nH]c2c1 + CN ⇌ CN=C(C)c1ccc2c(O)c[nH]c2c1 + O | imine formation with methylamine | 6 | 12 |
| CC(=O)c1ccc2c(O)c[nH]c2c1 + O[N+](=O)[O-] ⇌ CC(=O)c1cc([N+](=O)[O-])c2c(O)c[nH]c2c1 + O | nitration of the aromatic ring with nitric acid | -140 | -128 |
| CC(=O)c1ccc2c(O)c[nH]c2c1 + O[N+](=O)[O-] ⇌ CC(=O)c1ccc2c(O)c[nH]c2c1[N+](=O)[O-] + O | nitration of the aromatic ring with nitric acid | -112 | -101 |
| CC(=O)c1ccc2c(O)c[nH]c2c1 + O ⇌ CC(O)(O)c1ccc2c(O)c[nH]c2c1 | hydration of the carbonyl group | -9 | 40 |
| NCc1cccc(C(=O)NC[N+](=O)[O-])c1 + O[N+](=O)[O-] ⇌ NCc1cc(C(=O)NC[N+](=O)[O-])ccc1[N+](=O)[O-] + O | nitration of the aromatic ring with nitric acid | -111 | -103 |
| NCc1cccc(C(=O)NC[N+](=O)[O-])c1 + ClCl ⇌ NCc1cc(C(=O)NC[N+](=O)[O-])ccc1Cl + Cl | chlorination of the aromatic ring | -121 | -117 |
| NCc1cccc(C(=O)NC[N+](=O)[O-])c1 + O ⇌ NC[N+](=O)[O-] + NCc1cccc(C(=O)O)c1 | hydrolysis of the C(=O)-N bond | 15 | 7 |
| NCc1cccc(C(=O)NC[N+](=O)[O-])c1 + C ⇌ Cc1cccc(CN)c1 + O=CNC[N+](=O)[O-] | exchange of groups with methane | 44 | 28 |
| NCc1cccc(C(=O)NC[N+](=O)[O-])c1 + 3 [H][H] ⇌ NCNC(=O)c1cccc(CN)c1 + 2 O | reduction of the nitro group with hydrogen | -442 | -429 |
| NCc1cccc(C(=O)NC[N+](=O)[O-])c1 + ClCl ⇌ NCc1cccc(C(=O)NC(Cl)[N+](=O)[O-])c1 + Cl | chlorination of a saturated carbon | -97 | -94 |
| NCc1cccc(C(=O)NC[N+](=O)[O-])c1 + C ⇌ CN + Cc1cccc(C(=O)NC[N+](=O)[O-])c1 | exchange of groups with methane | 19 | 8 |
| NCc1cccc(C(=O)NC[N+](=O)[O-])c1 + ClCl ⇌ NC(Cl)c1cccc(C(=O)NC[N+](=O)[O-])c1 + Cl | chlorination of a saturated carbon | -140 | -135 |
| C=COC(C=C)Cc1ccccc1 + ClCl ⇌ C=COC(C=C)Cc1ccc(Cl)cc1 + Cl | chlorination of the aromatic ring | -123 | -119 |
| C=COC(C=C)Cc1ccccc1 + ClCl ⇌ C=COC(Cl)(C=C)Cc1ccccc1 + Cl | chlorination of a saturated carbon | -130 | -126 |
| C=COC(C=C)Cc1ccccc1 + [H][H] ⇌ C=CC(Cc1ccccc1)OCC | hydrogenation of the C=C bond | -116 | -83 |
| C=COC(C=C)Cc1ccccc1 + O ⇌ C=CC(Cc1ccccc1)OC(C)O | addition of water to the C=C bond | -73 | -27 |
| C=COC(C=C)Cc1ccccc1 + O ⇌ C=COC(CCO)Cc1ccccc1 | addition of water to the C=C bond | -42 | 5 |
| C=COC(C=C)Cc1ccccc1 + Br ⇌ C=COC(CCBr)Cc1ccccc1 | addition of hydrogen bromide to the C=C bond | -79 | -31 |
| C=COC(C=C)Cc1ccccc1 + C=CC=C ⇌ C=CC(Cc1ccccc1)OC1CC=CCC1 | Diels-Alder reaction with 1,3-butadiene | -164 | -100 |
| C=COC(C=C)Cc1ccccc1 + BrBr ⇌ C=CC(Cc1ccccc1)OC(Br)CBr | addition of bromine to the C=C bond | -127 | -76 |
| COC(=O)CC(=O)N(C)C + C ⇌ CC(=O)N(C)C + COC(C)=O | exchange of groups with methane | 2 | -12 |
| COC(=O)CC(=O)N(C)C + C ⇌ CCC(=O)OC + CN(C)C=O | exchange of groups with methane | 16 | 5 |
| COC(=O)CC(=O)N(C)C + O ⇌ CNC + COC(=O)CC(=O)O | hydrolysis of the C(=O)-N bond | 28 | 24 |
| COC(=O)CC(=O)N(C)C + ClCl ⇌ CN(C)C(=O)CC(=O)OCCl + Cl | chlorination of a saturated carbon | -118 | -115 |
| COC(=O)CC(=O)N(C)C + ClCl ⇌ COC(=O)C(Cl)C(=O)N(C)C + Cl | chlorination of a saturated carbon | -95 | -94 |
| COC(=O)CC(=O)N(C)C + O ⇌ CN(C)C(=O)CC(=O)O + CO | hydrolysis of the C(=O)-O bond | 12 | 6 |